# Vibrations (computed, isolated molecules, harmonic)

## CCC/C(Br)=N/C, C5H10BrN

Vibrational wavenumbers, cm⁻¹: 10, 42, 86, 165, 211, 238, 260, 343, 406, 443, 525, 599, 790, 867, 904, 957, 1041, 1096, 1106, 1119, 1147, 1179, 1259, 1294, 1367, 1383, 1424, 1438, 1474, 1487, 1498, 1508, 1509, 1510, 1766, 3036, 3039, 3050, 3056, 3090, 3108, 3110, 3117, 3121, 3148
Zero-point energy: 378.8 kJ/mol
Entropy at 298.15 K (vibrations below 60 cm^-1 counted as 60): 402.9 J/(mol K)
Rotational constants (GHz): 2.053, 1.304, 0.944

## ON[C@@H]1CC[C@@H](C(F)(F)F)[C@@H]1C(F)(F)F, C7H9F6NO

Vibrational wavenumbers, cm⁻¹: 35, 65, 76, 110, 136, 159, 183, 201, 247, 274, 295, 316, 351, 368, 426, 451, 490, 524, 540, 565, 580, 600, 654, 694, 734, 828, 865, 903, 914, 933, 959, 992, 1029, 1072, 1101, 1119, 1142, 1152, 1182, 1203, 1214, 1228, 1242, 1280, 1299, 1306, 1320, 1326, 1350, 1351, 1378, 1398, 1421, 1451, 1498, 1503, 1517, 3005, 3067, 3073, 3102, 3109, 3118, 3137, 3492, 3825
Zero-point energy: 457.4 kJ/mol
Entropy at 298.15 K (vibrations below 60 cm^-1 counted as 60): 486.4 J/(mol K)
Rotational constants (GHz): 0.857, 0.462, 0.396

## ON[C@@H]1CC[C@@H](C(F)(F)F)[C@H]1C(F)(F)F, C7H9F6NO

Vibrational wavenumbers, cm⁻¹: 43, 69, 88, 104, 126, 160, 174, 217, 256, 260, 296, 318, 340, 356, 423, 451, 517, 539, 552, 575, 577, 633, 671, 712, 764, 796, 834, 877, 901, 929, 964, 1005, 1020, 1052, 1083, 1130, 1134, 1154, 1161, 1190, 1209, 1215, 1237, 1276, 1288, 1299, 1318, 1334, 1342, 1353, 1366, 1396, 1421, 1445, 1495, 1499, 1512, 3073, 3077, 3086, 3091, 3102, 3131, 3143, 3491, 3840
Zero-point energy: 457.5 kJ/mol
Entropy at 298.15 K (vibrations below 60 cm^-1 counted as 60): 484.5 J/(mol K)
Rotational constants (GHz): 0.796, 0.572, 0.403